**Proton affinities of NCC1CC(C(F)(F)F)CO1, calculated (gas phase, 298.15 K, from a machine-learned potential, ±0.02 eV)**

ion formed: atom, proton affinity (eV)
[NH3+]CC1CC(C(F)(F)F)CO1: N, 9.649